Tautomers, calculated (gas phase, 298.15 K, ±0.5 kcal/mol)

| tautomer A | tautomer B | ΔH (A to B) (kcal/mol) | ΔG (A to B) (kcal/mol) |
| --- | --- | --- | --- |
| C=C1N=CC=C(Br)N1 | Cc1nccc(Br)n1 | -25.9 | -26.1 |
| C=C1N=C(Br)C=CN1 | Cc1nccc(Br)n1 | -22.5 | -22.8 |
| C=C1N=CC=C(C(F)(F)F)N1 | Cc1nccc(C(F)(F)F)n1 | -25.0 | -25.1 |
| C=C1N=C(C(F)(F)F)C=CN1 | Cc1nccc(C(F)(F)F)n1 | -23.4 | -23.6 |
| C=C1N=CCC(=S)N1 | Cc1nccc(S)n1 | -19.3 | -19.9 |
| C=C1N=C(S)C=CN1 | Cc1nccc(S)n1 | -22.8 | -23.2 |
| CC1=NC(=S)CC=N1 | Cc1nccc(S)n1 | -25.7 | -26.1 |
| FC1=CC=NC(=Cc2ccccc2)N1 | Fc1ccnc(Cc2ccccc2)n1 | -23.8 | -23.5 |
| FC1=NC(=Cc2ccccc2)NC=C1 | Fc1ccnc(Cc2ccccc2)n1 | -17.5 | -17.3 |
| N#CC=C1C=CNC(C=C(O)O)=N1 | N#CCc1ccnc(CC(=O)O)n1 | -15.8 | -16.8 |
| N#CC=C1C=CNC(=CC(=O)O)N1 | N#CCc1ccnc(CC(=O)O)n1 | -5.0 | -5.9 |
| N#CCc1ccnc(C=C(O)O)n1 | N#CCc1ccnc(CC(=O)O)n1 | -8.3 | -9.4 |
| N#CC=C1C=CN=C(C=C(O)O)N1 | N#CCc1ccnc(CC(=O)O)n1 | -12.9 | -14.1 |
| N#CC=C1N=CC=CN1 | N#CCc1ncccn1 | -16.3 | -16.3 |
| N#Cc1ccc(-c2ccnc(=S)[nH]2)cc1 | N#Cc1ccc(-c2ccnc(S)n2)cc1 | -9.2 | -9.2 |
| N#Cc1ccc(-c2cc[nH]c(=S)n2)cc1 | N#Cc1ccc(-c2ccnc(S)n2)cc1 | -6.8 | -6.9 |
| N#Cc1cc[nH]c(=O)n1 | N#Cc1ccnc(O)n1 | -3.7 | -3.4 |
| N#Cc1ccnc(=O)[nH]1 | N#Cc1ccnc(O)n1 | -5.0 | -4.6 |